Electron affinities of radicals, computed (gas phase, 298.15 K, ±0.02 eV)

radical,anion,electron affinity (eV)
[C]#Cc1ccc2nc(F)[nH]c2c1,[C-]#Cc1ccc2nc(F)[nH]c2c1,3.230
C#Cc1ccc2c(c1)[N]C(F)=N2,C#Cc1ccc2nc(F)[n-]c2c1,3.551
COC(=O)c1ccccc1[O],COC(=O)c1ccccc1[O-],2.724
[CH2]C(=O)NC1CC(=O)N(C(=O)O)C1,[CH2-]C(=O)NC1CC(=O)N(C(=O)O)C1,2.150
CC(=O)[N]C1CC(=O)N(C(=O)O)C1,CC(=O)[N-]C1CC(=O)N(C(=O)O)C1,3.487
CC(=O)NC1[CH]C(=O)N(C(=O)O)C1,CC(=O)NC1[CH-]C(=O)N(C(=O)O)C1,2.953
CC(=O)NC1CC(=O)N(C([O])=O)C1,CC(=O)NC1CC(=O)N(C(=O)[O-])C1,4.013
[CH2]C(=O)Oc1ccc2cccc(Cl)c2c1,[CH2-]C(=O)Oc1ccc2cccc(Cl)c2c1,2.379
[CH2]S(=O)(=O)CC(=O)OCF,[CH2-]S(=O)(=O)CC(=O)OCF,2.661
CS(=O)(=O)[CH]C(=O)OCF,CS(=O)(=O)[CH-]C(=O)OCF,3.467
[CH2]C(=O)Nc1cccc(C(C)C)n1,[CH2-]C(=O)Nc1cccc(C(C)C)n1,2.025
CC(=O)[N]c1cccc(C(C)C)n1,CC(=O)[N-]c1cccc(C(C)C)n1,2.911
[C]#CCCC(C)C(=O)OC,[C-]#CCCC(C)C(=O)OC,3.041
C#CCC[C](C)C(=O)OC,C#CCC[C-](C)C(=O)OC,1.561
[CH2]C(=O)c1cccc(S)c1,[CH2-]C(=O)c1cccc(S)c1,2.220
CC(=O)c1cccc([S])c1,CC(=O)c1cccc([S-])c1,2.660
[NH]C1CC1C=CBr,[NH-]C1CC1C=CBr,1.140